Calculated bond lengths and angles (gas phase, atoms numbered as in the SMILES, hydrogens last)

**CS(=O)(=O)[C@H]1CC[C@@](COc2ccsc2)(COc2ccccn2)C1**

| bond | length (Å) |
| --- | --- |
| C1-S2 | 1.768 |
| S2=O3 | 1.435 |
| S2=O4 | 1.437 |
| S2-C5 | 1.782 |
| C5-C6 | 1.547 |
| C6-C7 | 1.528 |
| C7-C8 | 1.533 |
| C8-C9 | 1.522 |
| C9-O10 | 1.418 |
| O10-C11 | 1.355 |
| C11:C12 | 1.425 |
| C12:C13 | 1.362 |
| C13:S14 | 1.710 |
| S14:C15 | 1.717 |
| C8-C16 | 1.515 |
| C16-O17 | 1.432 |
| O17-C18 | 1.349 |
| C18:C19 | 1.402 |
| C19:C20 | 1.378 |
| C20:C21 | 1.398 |
| C21:C22 | 1.380 |
| C22:N23 | 1.344 |
| C8-C24 | 1.538 |
| C24-C5 | 1.542 |
| C15:C11 | 1.369 |
| N23:C18 | 1.319 |
| C1-H25 | 1.086 |
| C1-H26 | 1.086 |
| C1-H27 | 1.087 |
| C5-H28 | 1.090 |
| C6-H29 | 1.088 |
| C6-H30 | 1.089 |
| C7-H31 | 1.088 |
| C7-H32 | 1.091 |
| C9-H33 | 1.093 |
| C9-H34 | 1.096 |
| C12-H35 | 1.078 |
| C13-H36 | 1.076 |
| C15-H37 | 1.075 |
| C16-H38 | 1.089 |
| C16-H39 | 1.091 |
| C19-H40 | 1.079 |
| C20-H41 | 1.081 |
| C21-H42 | 1.079 |
| C22-H43 | 1.082 |
| C24-H44 | 1.091 |
| C24-H45 | 1.090 |

| angle | value (degrees) |
| --- | --- |
| C1-S2-O3 | 107.8 |
| C1-S2-O4 | 108.0 |
| C1-S2-C5 | 104.1 |
| O3-S2-O4 | 119.6 |
| O3-S2-C5 | 108.1 |
| O4-S2-C5 | 108.2 |
| S2-C5-C6 | 108.3 |
| S2-C5-C24 | 112.1 |
| C6-C5-C24 | 106.7 |
| C5-C6-C7 | 104.6 |
| C6-C7-C8 | 104.6 |
| C7-C8-C9 | 111.5 |
| C7-C8-C16 | 110.9 |
| C7-C8-C24 | 102.7 |

**C#CCC=C=CCc1ccc(OC)cc1**

| bond | length (Å) |
| --- | --- |
| C1#C2 | 1.205 |
| C2-C3 | 1.463 |
| C3-C4 | 1.512 |
| C4=C5 | 1.308 |
| C5=C6 | 1.308 |
| C6-C7 | 1.509 |
| C7-C8 | 1.509 |
| C8:C9 | 1.386 |
| C9:C10 | 1.397 |
| C10:C11 | 1.389 |
| C11-O12 | 1.360 |
| O12-C13 | 1.413 |
| C11:C14 | 1.398 |
| C14:C15 | 1.381 |
| C15:C8 | 1.400 |
| C1-H16 | 1.061 |
| C3-H17 | 1.092 |
| C3-H18 | 1.089 |
| C4-H19 | 1.084 |
| C6-H20 | 1.085 |
| C7-H21 | 1.090 |
| C7-H22 | 1.091 |
| C9-H23 | 1.083 |
| C10-H24 | 1.079 |
| C13-H25 | 1.085 |
| C13-H26 | 1.092 |
| C13-H27 | 1.092 |
| C14-H28 | 1.081 |
| C15-H29 | 1.083 |

| angle | value (degrees) |
| --- | --- |
| C1-C2-C3 | 178.9 |
| C2-C3-C4 | 112.1 |
| C3-C4-C5 | 122.7 |
| C4-C5-C6 | 177.8 |
| C5-C6-C7 | 123.7 |
| C6-C7-C8 | 111.4 |
| C7-C8-C9 | 121.6 |
| C7-C8-C15 | 120.3 |
| C9-C8-C15 | 118.1 |
| C8-C9-C10 | 121.7 |
| C9-C10-C11 | 119.3 |
| C10-C11-O12 | 124.6 |
| C10-C11-C14 | 119.7 |
| O12-C11-C14 | 115.7 |

**OCCN(CS[C@]12CCCC[C@H]1CNC2)c1ccccc1**

| bond | length (Å) |
| --- | --- |
| O1-C2 | 1.416 |
| C2-C3 | 1.520 |
| C3-N4 | 1.459 |
| N4-C5 | 1.433 |
| C5-S6 | 1.841 |
| S6-C7 | 1.821 |
| C7-C8 | 1.535 |
| C8-C9 | 1.525 |
| C9-C10 | 1.524 |
| C10-C11 | 1.526 |
| C11-C12 | 1.524 |
| C12-C13 | 1.535 |
| C13-N14 | 1.477 |
| N14-C15 | 1.469 |
| N4-C16 | 1.400 |
| C16:C17 | 1.402 |
| C17:C18 | 1.389 |
| C18:C19 | 1.389 |
| C19:C20 | 1.390 |
| C20:C21 | 1.388 |
| C12-C7 | 1.539 |
| C21:C16 | 1.403 |
| C15-C7 | 1.531 |
| O1-H22 | 0.961 |
| C2-H23 | 1.093 |
| C2-H24 | 1.089 |
| C3-H25 | 1.092 |
| C3-H26 | 1.090 |
| C5-H27 | 1.088 |
| C5-H28 | 1.087 |
| C8-H29 | 1.095 |
| C8-H30 | 1.093 |
| C9-H31 | 1.091 |
| C9-H32 | 1.092 |
| C10-H33 | 1.093 |
| C10-H34 | 1.091 |
| C11-H35 | 1.092 |
| C11-H36 | 1.094 |
| C12-H37 | 1.092 |
| C13-H38 | 1.092 |
| C13-H39 | 1.090 |
| N14-H40 | 1.008 |
| C15-H41 | 1.090 |
| C15-H42 | 1.093 |
| C17-H43 | 1.079 |
| C18-H44 | 1.081 |
| C19-H45 | 1.080 |
| C20-H46 | 1.081 |
| C21-H47 | 1.079 |

| angle | value (degrees) |
| --- | --- |
| O1-C2-C3 | 111.4 |
| C2-C3-N4 | 111.9 |
| C3-N4-C5 | 115.2 |
| C3-N4-C16 | 119.5 |
| C5-N4-C16 | 119.2 |
| N4-C5-S6 | 111.7 |
| C5-S6-C7 | 102.6 |
| S6-C7-C8 | 105.9 |
| S6-C7-C12 | 114.7 |
| S6-C7-C15 | 113.7 |
| C8-C7-C12 | 110.9 |
| C8-C7-C15 | 110.5 |
| C12-C7-C15 | 101.3 |
| C7-C8-C9 | 113.4 |

**OCCN(CS[C@]12CCCC[C@@H]1CNC2)c1ccccc1**

| bond | length (Å) |
| --- | --- |
| O1-C2 | 1.421 |
| C2-C3 | 1.515 |
| C3-N4 | 1.448 |
| N4-C5 | 1.428 |
| C5-S6 | 1.851 |
| S6-C7 | 1.845 |
| C7-C8 | 1.524 |
| C8-C9 | 1.532 |
| C9-C10 | 1.531 |
| C10-C11 | 1.532 |
| C11-C12 | 1.514 |
| C12-C13 | 1.518 |
| C13-N14 | 1.481 |
| N14-C15 | 1.477 |
| N4-C16 | 1.389 |
| C16:C17 | 1.404 |
| C17:C18 | 1.389 |
| C18:C19 | 1.389 |
| C19:C20 | 1.391 |
| C20:C21 | 1.387 |
| C12-C7 | 1.536 |
| C21:C16 | 1.405 |
| C15-C7 | 1.522 |
| O1-H22 | 0.958 |
| C2-H23 | 1.095 |
| C2-H24 | 1.093 |
| C3-H25 | 1.091 |
| C3-H26 | 1.091 |
| C5-H27 | 1.083 |
| C5-H28 | 1.085 |
| C8-H29 | 1.091 |
| C8-H30 | 1.095 |
| C9-H31 | 1.093 |
| C9-H32 | 1.091 |
| C10-H33 | 1.091 |
| C10-H34 | 1.095 |
| C11-H35 | 1.092 |
| C11-H36 | 1.092 |
| C12-H37 | 1.100 |
| C13-H38 | 1.095 |
| C13-H39 | 1.090 |
| N14-H40 | 1.007 |
| C15-H41 | 1.097 |
| C15-H42 | 1.090 |
| C17-H43 | 1.080 |
| C18-H44 | 1.081 |
| C19-H45 | 1.080 |
| C20-H46 | 1.082 |
| C21-H47 | 1.080 |

| angle | value (degrees) |
| --- | --- |
| O1-C2-C3 | 107.5 |
| C2-C3-N4 | 113.2 |
| C3-N4-C5 | 116.6 |
| C3-N4-C16 | 120.9 |
| C5-N4-C16 | 121.0 |
| N4-C5-S6 | 108.0 |
| C5-S6-C7 | 107.5 |
| S6-C7-C8 | 106.4 |
| S6-C7-C12 | 112.8 |
| S6-C7-C15 | 111.6 |
| C8-C7-C12 | 109.0 |
| C8-C7-C15 | 117.0 |
| C12-C7-C15 | 100.2 |
| C7-C8-C9 | 110.3 |

**FC(F)C(=S)Cc1ccccc1**

| bond | length (Å) |
| --- | --- |
| F1-C2 | 1.360 |
| C2-F3 | 1.356 |
| C2-C4 | 1.512 |
| C4=S5 | 1.615 |
| C4-C6 | 1.507 |
| C6-C7 | 1.515 |
| C7:C8 | 1.394 |
| C8:C9 | 1.390 |
| C9:C10 | 1.391 |
| C10:C11 | 1.390 |
| C11:C12 | 1.391 |
| C12:C7 | 1.392 |
| C2-H13 | 1.087 |
| C6-H14 | 1.090 |
| C6-H15 | 1.088 |
| C8-H16 | 1.082 |
| C9-H17 | 1.081 |
| C10-H18 | 1.081 |
| C11-H19 | 1.081 |
| C12-H20 | 1.081 |

| angle | value (degrees) |
| --- | --- |
| F1-C2-F3 | 106.8 |
| F1-C2-C4 | 108.4 |
| F3-C2-C4 | 110.1 |
| C2-C4-S5 | 119.2 |
| C2-C4-C6 | 115.8 |
| S5-C4-C6 | 125.0 |
| C4-C6-C7 | 111.5 |
| C6-C7-C8 | 120.0 |
| C6-C7-C12 | 120.8 |
| C8-C7-C12 | 119.2 |
| C7-C8-C9 | 120.4 |
| C8-C9-C10 | 120.1 |
| C9-C10-C11 | 119.7 |
| C10-C11-C12 | 120.1 |

**Clc1cccc2cc(-c3ccccc3)[nH]c12**

| bond | length (Å) |
| --- | --- |
| Cl1-C2 | 1.731 |
| C2:C3 | 1.380 |
| C3:C4 | 1.407 |
| C4:C5 | 1.383 |
| C5:C6 | 1.402 |
| C6:C7 | 1.431 |
| C7:C8 | 1.374 |
| C8-C9 | 1.461 |
| C9:C10 | 1.398 |
| C10:C11 | 1.388 |
| C11:C12 | 1.392 |
| C12:C13 | 1.390 |
| C13:C14 | 1.389 |
| C8:N15 | 1.382 |
| N15:C16 | 1.366 |
| C16:C2 | 1.391 |
| C16:C6 | 1.411 |
| C14:C9 | 1.398 |
| C3-H17 | 1.080 |
| C4-H18 | 1.080 |
| C5-H19 | 1.081 |
| C7-H20 | 1.076 |
| C10-H21 | 1.081 |
| C11-H22 | 1.081 |
| C12-H23 | 1.080 |
| C13-H24 | 1.081 |
| C14-H25 | 1.082 |
| N15-H26 | 1.004 |

| angle | value (degrees) |
| --- | --- |
| Cl1-C2-C3 | 122.0 |
| Cl1-C2-C16 | 119.1 |
| C3-C2-C16 | 118.9 |
| C2-C3-C4 | 119.9 |
| C3-C4-C5 | 121.6 |
| C4-C5-C6 | 118.9 |
| C5-C6-C7 | 134.7 |
| C5-C6-C16 | 119.0 |
| C7-C6-C16 | 106.3 |
| C6-C7-C8 | 107.5 |
| C7-C8-C9 | 130.2 |
| C7-C8-N15 | 108.8 |
| C9-C8-N15 | 121.0 |
| C8-C9-C10 | 120.2 |